# Conformers (calculated, isolated molecules, atoms numbered as in the SMILES, hydrogens last, machine-learned potential, ±0.1 kcal/mol)

## CSc1cccc(/C=C\COC(C)=O)c1

conformer: shape | energy above the lowest (kcal/mol)
- 1: C1-S2-C3-C4 -173°; C6-C7-C8-C9 146°; C8-C9-C10-O11 99°; C9-C10-O11-C12 -177°; C10-O11-C12-C13 -178° | 0.00
- 2: C1-S2-C3-C4 -176°; C6-C7-C8-C9 -134°; C8-C9-C10-O11 39°; C9-C10-O11-C12 -135°; C10-O11-C12-C13 174° | 0.23
- 3: C1-S2-C3-C4 2°; C6-C7-C8-C9 144°; C8-C9-C10-O11 92°; C9-C10-O11-C12 75°; C10-O11-C12-C13 -179° | 0.49
- 4: C1-S2-C3-C4 -1°; C6-C7-C8-C9 141°; C8-C9-C10-O11 96°; C9-C10-O11-C12 176°; C10-O11-C12-C13 178° | 0.99
- 5: C1-S2-C3-C4 2°; C6-C7-C8-C9 -145°; C8-C9-C10-O11 144°; C9-C10-O11-C12 176°; C10-O11-C12-C13 179° | 1.24

## c1ccc2nc(CNC3CCCCC3)ccc2c1

- 1: N5-C6-C7-N8 37°; C6-C7-N8-C9 63°; C7-N8-C9-C10 76°; N8 on C9 equatorial | 0.00
- 2: N5-C6-C7-N8 -131°; C6-C7-N8-C9 176°; C7-N8-C9-C10 72°; N8 on C9 equatorial | 0.61
- 3: N5-C6-C7-N8 -35°; C6-C7-N8-C9 -68°; C7-N8-C9-C10 159°; N8 on C9 axial | 0.90
- 4: N5-C6-C7-N8 31°; C6-C7-N8-C9 86°; C7-N8-C9-C10 179°; N8 on C9 equatorial | 0.96
- 5: N5-C6-C7-N8 125°; C6-C7-N8-C9 -176°; C7-N8-C9-C10 167°; N8 on C9 axial | 1.29

## Cc1ccc([C@@H]2C(=O)NC(=O)[C@H]2N)cc1

- 1: C4-C5-C6-C7 -143°; C10-C12-N13-H24 -159° | 0.00
- 2: C4-C5-C6-C7 -166°; C10-C12-N13-H24 54° | 0.70
- 3: C4-C5-C6-C7 45°; C10-C12-N13-H24 61° | 2.75
- 4: C4-C5-C6-C7 124°; C10-C12-N13-H24 166° | 3.68

## COC(CNC(C)=O)(OC)C(C)C

- 1: C1-O2-C3-C4 60°; O2-C3-C4-N5 47°; C3-C4-N5-C6 120°; C4-N5-C6-C7 -177°; O2-C3-O9-C10 -62° | 0.00
- 2: C1-O2-C3-C4 58°; O2-C3-C4-N5 54°; C3-C4-N5-C6 108°; C4-N5-C6-C7 -173°; O2-C3-O9-C10 -58° | 1.14
- 3: C1-O2-C3-C4 59°; O2-C3-C4-N5 54°; C3-C4-N5-C6 111°; C4-N5-C6-C7 -177°; O2-C3-O9-C10 -58° | 1.17
- 4: C1-O2-C3-C4 52°; O2-C3-C4-N5 -86°; C3-C4-N5-C6 124°; C4-N5-C6-C7 -178°; O2-C3-O9-C10 -52° | 1.87
- 5: C1-O2-C3-C4 -54°; O2-C3-C4-N5 179°; C3-C4-N5-C6 136°; C4-N5-C6-C7 177°; O2-C3-O9-C10 59° | 2.38

## O=C(O)CCOC(=O)OCC1CCC1

- 1: O1-C2-O3-H15 0°; O1-C2-C4-C5 29°; C2-C4-C5-O6 68°; C4-C5-O6-C7 81°; C5-O6-C7-O8 1° | 0.00
- 2: O1-C2-O3-H15 0°; O1-C2-C4-C5 -21°; C2-C4-C5-O6 -70°; C4-C5-O6-C7 177°; C5-O6-C7-O8 1° | 0.02
- 3: O1-C2-O3-H15 -1°; O1-C2-C4-C5 -29°; C2-C4-C5-O6 -68°; C4-C5-O6-C7 -81°; C5-O6-C7-O8 -1° | 0.02
- 4: O1-C2-O3-H15 0°; O1-C2-C4-C5 -2°; C2-C4-C5-O6 174°; C4-C5-O6-C7 79°; C5-O6-C7-O8 0° | 0.15
- 5: O1-C2-O3-H15 0°; O1-C2-C4-C5 -21°; C2-C4-C5-O6 -70°; C4-C5-O6-C7 178°; C5-O6-C7-O8 2° | 0.18

## CO/C=C/OC(F)(F)F

- 1: C1-O2-C3-C4 0°; C3-C4-O5-C6 -179°; C4-O5-C6-F7 -60° | 0.00
- 2: C1-O2-C3-C4 0°; C3-C4-O5-C6 -1°; C4-O5-C6-F7 -180° | 1.82
- 3: C1-O2-C3-C4 -174°; C3-C4-O5-C6 -180°; C4-O5-C6-F7 60° | 2.05
- 4: C1-O2-C3-C4 -144°; C3-C4-O5-C6 -1°; C4-O5-C6-F7 -179° | 3.06